## Geometry and vibrations (computed, gas phase, Å, at the energy minimum)

### CP(C)c1ccc(Nc2ccccc2C(F)(F)F)c2ncnnc12, C16H14F3N4P

38
C16H14F3N4P
C 2.7926 0.0169 -4.2895
P 0.9817 0.3351 -4.3306
C 1.0307 2.1686 -4.4275
C 0.5698 0.1192 -2.5604
C 0.1378 1.1209 -1.7223
C -0.2643 0.8980 -0.3820
C -0.2539 -0.3649 0.1674
N -0.5906 -0.7108 1.4549
C -1.2496 0.0683 2.4013
C -2.2340 0.9889 2.0329
C -2.9008 1.7355 2.9936
C -2.6144 1.5721 4.3433
C -1.6521 0.6474 4.7238
C -0.9673 -0.0946 3.7688
C 0.0959 -1.0583 4.2066
F 0.1873 -1.1429 5.5336
F -0.1426 -2.3059 3.7543
F 1.3061 -0.7145 3.7489
C 0.2096 -1.4338 -0.6644
N 0.2804 -2.6780 -0.1527
C 0.7139 -3.6010 -0.9802
N 1.0814 -3.4237 -2.2738
N 1.0265 -2.2215 -2.7734
C 0.6023 -1.1911 -1.9966
H 3.2880 0.5957 -3.5096
H 2.9650 -1.0438 -4.1261
H 3.2100 0.2912 -5.2584
H 0.0263 2.5842 -4.3580
H 1.6663 2.6198 -3.6641
H 1.4265 2.4291 -5.4089
H 0.0956 2.1395 -2.0810
H -0.5613 1.7476 0.2139
H -0.3374 -1.6555 1.7026
H -2.4990 1.0902 0.9916
H -3.6622 2.4363 2.6820
H -3.1365 2.1500 5.0909
H -1.4198 0.5018 5.7675
H 0.7922 -4.6160 -0.6186

Harmonic vibrations (cm^-1): 18, 24, 48, 57, 66, 79, 116, 130, 140, 157, 180, 192, 200, 228, 230, 248, 264, 276, 298, 339, 347, 360, 398, 413, 448, 467, 474, 495, 527, 545, 556, 560, 592, 607, 627, 642, 667, 674, 684, 692, 726, 750, 772, 777, 809, 830, 843, 851, 860, 877, 886, 898, 921, 959, 961, 966, 978, 990, 1006, 1045, 1057, 1078, 1106, 1136, 1150, 1162, 1175, 1184, 1208, 1257, 1272, 1287, 1310, 1318, 1326, 1339, 1350, 1360, 1396, 1416, 1452, 1466, 1474, 1478, 1488, 1488, 1502, 1528, 1544, 1573, 1616, 1636, 1643, 1664, 3025, 3031, 3113, 3116, 3125, 3148, 3191, 3194, 3208, 3211, 3212, 3219, 3225, 3576
Zero-point energy: 734.5 kJ/mol
Entropy at 298.15 K (vibrations below 60 cm^-1 counted as 60): 631.1 J/(mol K)
Rotational constants (GHz): 0.423, 0.119, 0.101

### CP(C)c1ccc(O)c(CN)c1, C9H14NOP

26
C9H14NOP
C 2.2823 2.5714 0.7369
P 2.4723 0.8422 0.1402
C 3.1858 0.1030 1.6655
C 0.7487 0.2506 0.2476
C -0.0536 0.3792 1.3866
C -1.3600 -0.0806 1.3994
C -1.8974 -0.6943 0.2686
O -3.1749 -1.1366 0.3261
C -1.1123 -0.8559 -0.8803
C -1.6529 -1.5933 -2.0744
N -3.0192 -1.1479 -2.3908
C 0.1927 -0.3688 -0.8711
H 3.2719 3.0125 0.8576
H 1.7542 2.6272 1.6894
H 1.7378 3.1537 -0.0046
H 2.6035 0.3420 2.5561
H 4.2003 0.4791 1.7979
H 3.2349 -0.9790 1.5550
H 0.3392 0.8521 2.2778
H -1.9856 0.0264 2.2743
H -3.4711 -1.2578 -0.5989
H -0.9581 -1.4815 -2.9102
H -1.7158 -2.6592 -1.8434
H -3.4154 -1.7102 -3.1313
H -3.0078 -0.1885 -2.7122
H 0.8003 -0.4856 -1.7617

Harmonic vibrations (cm^-1): 32, 78, 110, 145, 165, 200, 202, 226, 227, 275, 307, 327, 358, 373, 412, 457, 474, 573, 634, 655, 694, 722, 748, 769, 813, 825, 846, 883, 894, 903, 916, 929, 968, 974, 1006, 1054, 1122, 1148, 1171, 1212, 1274, 1288, 1314, 1314, 1327, 1331, 1406, 1431, 1465, 1467, 1476, 1477, 1482, 1511, 1532, 1629, 1653, 1662, 3022, 3027, 3029, 3064, 3113, 3113, 3128, 3129, 3156, 3170, 3202, 3454, 3505, 3594
Zero-point energy: 571.6 kJ/mol
Entropy at 298.15 K (vibrations below 60 cm^-1 counted as 60): 465.3 J/(mol K)
Rotational constants (GHz): 1.781, 0.421, 0.380

### CP(C)c1ccc(O)cc1, C8H11OP

21
C8H11OP
C -1.6544 1.8184 1.3420
P -1.6995 -0.0029 1.0930
C -2.7726 -0.0553 -0.3994
C -0.0589 -0.2793 0.3370
C 0.7601 -1.2703 0.8761
C 2.0214 -1.5339 0.3493
C 2.4796 -0.7966 -0.7344
O 3.7038 -1.0009 -1.2966
C 1.6808 0.1997 -1.2913
C 0.4276 0.4483 -0.7562
H -0.9167 2.0609 2.1051
H -2.6309 2.1507 1.6947
H -1.4090 2.3593 0.4273
H -3.7902 0.2099 -0.1132
H -2.4362 0.6297 -1.1784
H -2.7843 -1.0677 -0.7999
H 0.4073 -1.8452 1.7225
H 2.6446 -2.3069 0.7820
H 4.1501 -1.7070 -0.8241
H 2.0563 0.7628 -2.1335
H -0.1789 1.2264 -1.2020

Harmonic vibrations (cm^-1): 40, 85, 161, 184, 206, 215, 244, 314, 351, 362, 374, 416, 426, 526, 634, 646, 694, 722, 726, 822, 828, 838, 843, 888, 916, 959, 967, 981, 1032, 1118, 1124, 1192, 1197, 1295, 1309, 1316, 1329, 1362, 1452, 1465, 1468, 1477, 1480, 1539, 1633, 1651, 3027, 3029, 3113, 3114, 3129, 3129, 3165, 3172, 3184, 3205, 3839
Zero-point energy: 448.1 kJ/mol
Entropy at 298.15 K (vibrations below 60 cm^-1 counted as 60): 421.0 J/(mol K)
Rotational constants (GHz): 2.862, 0.603, 0.572

### CP(C)c1ccc(OC(=O)[C@@H]2O[C@H]3CC[C@@H]3[C@@H]3CCC[C@@H]32)cn1, C18H24NO3P

47
C18H24NO3P
C 1.2617 5.6133 -4.1504
P 1.8529 5.6167 -2.4130
C 3.5930 5.1110 -2.7114
C 1.1906 3.9812 -1.8793
C 0.5062 3.8790 -0.6712
C 0.0346 2.6385 -0.2555
C 0.2681 1.5561 -1.0777
O -0.2554 0.3262 -0.7065
C 0.6187 -0.6967 -0.5580
O 1.8004 -0.6124 -0.7476
C -0.0437 -1.9576 -0.0444
O -1.4291 -1.9429 -0.3555
C -2.1417 -2.7642 0.5430
C -3.1953 -3.8001 0.1316
C -2.6905 -4.6148 1.3650
C -1.3414 -3.8802 1.1769
C -0.3197 -3.3453 2.1587
C -0.8960 -2.8224 3.4861
C -0.2129 -1.4744 3.7196
C -0.1294 -0.8858 2.3151
C 0.3066 -2.0821 1.4584
C 0.9477 1.7306 -2.2796
N 1.4013 2.9160 -2.6720
H 0.1872 5.7877 -4.1754
H 1.7515 6.4264 -4.6858
H 1.4879 4.6643 -4.6351
H 4.0914 4.9290 -1.7605
H 3.6337 4.2087 -3.3208
H 4.1133 5.9224 -3.2200
H 0.3501 4.7624 -0.0682
H -0.5011 2.5067 0.6738
H 0.4477 -2.7776 -0.5768
H -2.5804 -2.1372 1.3277
H -4.2365 -3.4926 0.0970
H -2.9152 -4.2965 -0.7959
H -2.6905 -5.6983 1.2928
H -3.2053 -4.3080 2.2744
H -0.8246 -4.4013 0.3658
H 0.4631 -4.0782 2.3555
H -0.7452 -3.5273 4.3020
H -1.9728 -2.6652 3.3913
H -0.7516 -0.8396 4.4214
H 0.7942 -1.6270 4.1137
H 0.5646 -0.0485 2.2360
H -1.1122 -0.5320 1.9949
H 1.3948 -2.1551 1.4916
H 1.1292 0.8870 -2.9317

Harmonic vibrations (cm^-1): 14, 19, 28, 43, 58, 75, 98, 111, 134, 150, 167, 179, 197, 207, 220, 236, 249, 257, 291, 313, 363, 370, 378, 404, 415, 427, 439, 464, 521, 530, 583, 599, 624, 640, 650, 691, 700, 727, 732, 750, 768, 803, 823, 830, 839, 841, 871, 877, 892, 896, 910, 918, 922, 930, 943, 959, 969, 976, 983, 989, 1035, 1038, 1040, 1052, 1074, 1106, 1122, 1128, 1130, 1143, 1159, 1170, 1196, 1208, 1219, 1232, 1238, 1244, 1259, 1263, 1267, 1287, 1297, 1300, 1305, 1308, 1317, 1321, 1324, 1332, 1343, 1351, 1360, 1380, 1387, 1403, 1411, 1430, 1461, 1472, 1473, 1485, 1492, 1493, 1497, 1499, 1513, 1516, 1615, 1628, 1805, 3000, 3022, 3032, 3034, 3036, 3040, 3042, 3045, 3055, 3070, 3075, 3078, 3095, 3101, 3109, 3125, 3126, 3130, 3132, 3138, 3149, 3190, 3193, 3208
Zero-point energy: 1036.8 kJ/mol
Entropy at 298.15 K (vibrations below 60 cm^-1 counted as 60): 640.4 J/(mol K)
Rotational constants (GHz): 0.700, 0.092, 0.088

### CP(C)c1ccc(Oc2cc(Br)c(CO)cn2)nc1B(O)O, C13H15BBrN2O4P

37
C13H15BBrN2O4P
C 0.3732 0.7099 4.8874
P -1.1935 0.8076 3.9413
C -1.7333 2.5031 4.3793
C -0.5590 1.0532 2.2420
C 0.3530 2.0811 1.9504
C 0.8467 2.2412 0.6752
C 0.3934 1.3431 -0.2913
O 0.8480 1.5269 -1.5657
C 0.9088 0.4155 -2.3732
C 0.3478 0.5177 -3.6395
C 0.4728 -0.5869 -4.4617
Br -0.2521 -0.5081 -6.2013
C 1.1190 -1.7406 -4.0217
C 1.2555 -2.9704 -4.8854
O 1.8127 -4.0717 -4.2007
C 1.6444 -1.6920 -2.7341
N 1.5534 -0.6374 -1.9175
N -0.4716 0.3870 -0.0611
C -0.9575 0.2124 1.1959
B -1.9772 -1.0269 1.2437
O -2.6432 -1.4646 2.3346
O -2.1714 -1.6799 0.0728
H 0.1383 0.6702 5.9506
H 0.8996 -0.2044 4.6194
H 1.0248 1.5641 4.7020
H -0.9490 3.2447 4.2282
H -2.6014 2.7737 3.7808
H -2.0260 2.5116 5.4289
H 0.6857 2.7523 2.7318
H 1.5585 3.0089 0.4137
H -0.1605 1.4160 -3.9517
H 0.2825 -3.2199 -5.3154
H 1.9251 -2.7582 -5.7187
H 1.1464 -4.4331 -3.6128
H 2.1791 -2.5497 -2.3512
H -2.4426 -0.9472 3.1259
H -1.6306 -1.2491 -0.6009

Harmonic vibrations (cm^-1): 8, 18, 29, 39, 67, 80, 86, 119, 129, 144, 158, 158, 168, 182, 202, 208, 224, 233, 274, 298, 304, 327, 333, 346, 354, 404, 415, 441, 466, 488, 528, 554, 573, 585, 630, 681, 686, 695, 700, 706, 722, 733, 747, 762, 789, 802, 833, 850, 880, 892, 908, 917, 945, 960, 971, 992, 1000, 1056, 1057, 1086, 1098, 1123, 1152, 1173, 1204, 1221, 1254, 1262, 1270, 1304, 1313, 1321, 1332, 1338, 1369, 1402, 1411, 1416, 1464, 1467, 1468, 1476, 1480, 1486, 1495, 1506, 1598, 1606, 1619, 1634, 3032, 3034, 3034, 3091, 3120, 3120, 3134, 3134, 3176, 3202, 3220, 3230, 3677, 3751, 3840
Zero-point energy: 723.7 kJ/mol
Entropy at 298.15 K (vibrations below 60 cm^-1 counted as 60): 658.5 J/(mol K)
Rotational constants (GHz): 0.459, 0.083, 0.080

### CP(C)c1ccc([N+](=O)[O-])c(Nc2cc(C(C)(C)C)c(F)cn2)c1, C17H21FN3O2P

45
C17H21FN3O2P
C -1.9830 -1.1804 -5.6242
P -2.2357 0.3324 -4.6070
C -3.2117 -0.3938 -3.2364
C -0.5748 0.4497 -3.8550
C 0.5200 0.7030 -4.6981
C 1.7772 0.8374 -4.1587
C 1.9761 0.7419 -2.7788
N 3.3481 0.9017 -2.3278
O 4.2143 1.1128 -3.1604
O 3.6002 0.8183 -1.1173
C 0.8931 0.5083 -1.8971
N 1.0894 0.4216 -0.5399
C 0.2036 0.2106 0.5080
C 0.7732 0.1647 1.7956
C -0.0133 -0.0428 2.9145
C 0.5494 -0.1110 4.3263
C 2.0641 0.0806 4.3352
C -0.0796 0.9954 5.1822
C 0.2368 -1.4864 4.9297
C -1.3810 -0.1923 2.6450
F -2.2604 -0.3997 3.6445
C -1.8726 -0.1351 1.3648
N -1.0954 0.0635 0.2911
C -0.3795 0.3634 -2.4862
H -1.5917 -2.0065 -5.0303
H -2.9385 -1.4695 -6.0611
H -1.2933 -0.9675 -6.4390
H -3.3655 0.3425 -2.4491
H -4.1892 -0.6666 -3.6335
H -2.7378 -1.2797 -2.8124
H 0.3833 0.7978 -5.7666
H 2.6372 1.0246 -4.7812
H 2.0588 0.5314 -0.2782
H 1.8410 0.2928 1.8944
H 2.4197 0.0237 5.3635
H 2.5740 -0.6952 3.7638
H 2.3520 1.0540 3.9375
H 0.1501 1.9777 4.7684
H -1.1595 0.8909 5.2471
H 0.3299 0.9476 6.1918
H -0.8334 -1.6658 4.9925
H 0.6530 -1.5437 5.9360
H 0.6868 -2.2781 4.3301
H -2.9342 -0.2548 1.1944
H -1.2013 0.1806 -1.8182

Harmonic vibrations (cm^-1): 12, 21, 31, 52, 56, 64, 76, 115, 118, 141, 167, 186, 193, 204, 220, 230, 248, 251, 258, 260, 281, 297, 309, 316, 339, 342, 357, 380, 386, 396, 415, 449, 482, 483, 504, 548, 568, 597, 610, 664, 677, 687, 704, 711, 715, 732, 747, 762, 773, 817, 828, 835, 849, 872, 885, 886, 909, 926, 929, 935, 951, 959, 968, 968, 985, 992, 1050, 1059, 1081, 1117, 1140, 1187, 1229, 1240, 1247, 1251, 1255, 1284, 1301, 1308, 1315, 1331, 1344, 1351, 1368, 1389, 1402, 1404, 1433, 1456, 1466, 1468, 1476, 1481, 1488, 1488, 1498, 1499, 1509, 1517, 1528, 1532, 1535, 1590, 1604, 1643, 1651, 1667, 3028, 3032, 3032, 3036, 3039, 3107, 3108, 3111, 3115, 3118, 3121, 3128, 3132, 3142, 3144, 3187, 3187, 3205, 3236, 3265, 3522
Zero-point energy: 943.9 kJ/mol
Entropy at 298.15 K (vibrations below 60 cm^-1 counted as 60): 681.3 J/(mol K)
Rotational constants (GHz): 0.322, 0.118, 0.089